# Conformers (computed, isolated molecules, atoms numbered as in the SMILES, hydrogens last, machine-learned potential, ±0.4 kJ/mol)

## CC(=O)N(C)c1nncc(NC[C@@H]2CCCCC[C@H]3N[C@H]23)c1Cl

conformer: shape | ΔE (kJ/mol)
1: C1-C2-N4-C5 178°; C2-N4-C6-N7 53°; C9-C10-N11-C12 -16°; C10-N11-C12-C13 -69°; N11-C12-C13-C14 -56° | 0.00
2: C1-C2-N4-C5 18°; C2-N4-C6-N7 -117°; C9-C10-N11-C12 -1°; C10-N11-C12-C13 -77°; N11-C12-C13-C14 -70° | 0.95
3: C1-C2-N4-C5 -178°; C2-N4-C6-N7 -53°; C9-C10-N11-C12 -5°; C10-N11-C12-C13 -180°; N11-C12-C13-C14 -169° | 3.92
4: C1-C2-N4-C5 18°; C2-N4-C6-N7 -116°; C9-C10-N11-C12 -1°; C10-N11-C12-C13 -126°; N11-C12-C13-C14 -165° | 8.84
5: C1-C2-N4-C5 177°; C2-N4-C6-N7 54°; C9-C10-N11-C12 -16°; C10-N11-C12-C13 -178°; N11-C12-C13-C14 59° | 11.11

## CC(=O)N(C)c1nocc1S[C@@H]1CCCc2sc(C(C)(C)C)nc21

1: C1-C2-N4-C5 -178°; C2-N4-C6-N7 55°; C9-C10-S11-C12 -125°; C10-S11-C12-C13 -172°; S17-C18-C19-C20 86° | 0.00
2: C1-C2-N4-C5 170°; C2-N4-C6-N7 115°; C9-C10-S11-C12 91°; C10-S11-C12-C13 75°; S17-C18-C19-C20 115° | 5.08
3: C1-C2-N4-C5 170°; C2-N4-C6-N7 116°; C9-C10-S11-C12 87°; C10-S11-C12-C13 72°; S17-C18-C19-C20 0° | 5.15
4: C1-C2-N4-C5 179°; C2-N4-C6-N7 -45°; C9-C10-S11-C12 123°; C10-S11-C12-C13 -56°; S17-C18-C19-C20 -145° | 8.94

## CC(=O)N([C@@H]1N[C@@H](Br)NC[C@@]1(NN)[N+](=O)[O-])[Si](C)(C)[C@@H](C)C(F)F

1: C1-C2-N4-C5 -172°; C2-N4-C5-N6 52°; C10-C11-N12-N13 61°; C11-N12-N13-H35 -148°; C10-C11-N14-O15 47°; N4 on C5 equatorial; Br8 on C7 axial; N12 on C11 axial; N14 on C11 equatorial; hydrogen bond N6-H···O3 2.09 Å; hydrogen bond N12-H···O3 2.04 Å | 0.00
2: C1-C2-N4-C5 175°; C2-N4-C5-N6 56°; C10-C11-N12-N13 61°; C11-N12-N13-H35 -148°; C10-C11-N14-O15 -137°; N4 on C5 equatorial; Br8 on C7 axial; N12 on C11 axial; N14 on C11 equatorial; hydrogen bond N6-H···O3 2.08 Å; hydrogen bond N12-H···O3 2.06 Å | 4.09
3: C1-C2-N4-C5 -21°; C2-N4-C5-N6 62°; C10-C11-N12-N13 158°; C11-N12-N13-H35 -41°; C10-C11-N14-O15 -48° | 24.56

## CC(=O)N([C@@H]1N[C@@H](Br)NC[C@@]1(NN)[N+](=O)[O-])[Si](C)(C)[C@H](C)C(F)F

1: C1-C2-N4-C5 -13°; C2-N4-C5-N6 57°; C10-C11-N12-N13 63°; C11-N12-N13-H35 -151°; C10-C11-N14-O15 -169° | 0.00
2: C1-C2-N4-C5 164°; C2-N4-C5-N6 55°; C10-C11-N12-N13 167°; C11-N12-N13-H35 145°; C10-C11-N14-O15 -92°; N4 on C5 equatorial; Br8 on C7 axial; N12 on C11 axial; N14 on C11 equatorial; hydrogen bond N6-H···O3 1.95 Å | 19.80
3: C1-C2-N4-C5 178°; C2-N4-C5-N6 52°; C10-C11-N12-N13 62°; C11-N12-N13-H35 -152°; C10-C11-N14-O15 32°; hydrogen bond N6-H···O3 2.09 Å | 27.50
4: C1-C2-N4-C5 9°; C2-N4-C5-N6 -137°; C10-C11-N12-N13 -173°; C11-N12-N13-H35 -86°; C10-C11-N14-O15 50°; N4 on C5 equatorial; Br8 on C7 axial; N12 on C11 axial; N14 on C11 equatorial; hydrogen bond N13-H···O16 2.17 Å | 46.20
5: C1-C2-N4-C5 160°; C2-N4-C5-N6 -142°; C10-C11-N12-N13 45°; C11-N12-N13-H35 -154°; C10-C11-N14-O15 67°; hydrogen bond N12-H···O3 2.12 Å | 47.86